## Conformers, computed (gas phase, atoms numbered as in the SMILES, hydrogens last, from a machine-learned potential, ±0.4 kJ/mol)

### NC[C@H](CCCl)[N+](=O)[O-]

conformer	shape	energy above the lowest (kJ/mol)
1	H10-N1-C2-C3 75°; N1-C2-C3-C4 44°; C2-C3-C4-C5 54°; C3-C4-C5-Cl6 59°; C2-C3-N7-O8 19°	0.0
2	H10-N1-C2-C3 -174°; N1-C2-C3-C4 52°; C2-C3-C4-C5 177°; C3-C4-C5-Cl6 -62°; C2-C3-N7-O8 -83°	3.2
3	H10-N1-C2-C3 53°; N1-C2-C3-C4 176°; C2-C3-C4-C5 180°; C3-C4-C5-Cl6 -178°; C2-C3-N7-O8 -120°	4.9
4	H10-N1-C2-C3 -78°; N1-C2-C3-C4 -67°; C2-C3-C4-C5 179°; C3-C4-C5-Cl6 -64°; C2-C3-N7-O8 -98°	5.0
5	H10-N1-C2-C3 63°; N1-C2-C3-C4 -69°; C2-C3-C4-C5 178°; C3-C4-C5-Cl6 -64°; C2-C3-N7-O8 -90°	7.0

18
NC[C@H](CCCl)[N+](=O)[O-] conformer 1, 0.0 kJ/mol
N 1.06 -0.55 1.50
C 1.16 -0.68 0.06
C -0.18 -0.46 -0.63
C -0.98 0.73 -0.11
C -0.19 2.02 -0.12
Cl 0.38 2.43 -1.76
N -1.07 -1.67 -0.50
O -0.82 -2.48 0.39
O -2.01 -1.75 -1.27
H 0.61 -1.37 1.89
H 1.99 -0.51 1.91
H 1.56 -1.64 -0.28
H 1.82 0.10 -0.32
H -0.03 -0.36 -1.70
H -1.88 0.83 -0.71
H -1.27 0.53 0.92
H -0.81 2.85 0.21
H 0.68 1.95 0.52

18
NC[C@H](CCCl)[N+](=O)[O-] conformer 2, 3.2 kJ/mol
N 0.74 -1.64 1.36
C 1.12 -1.23 0.02
C 0.21 -0.14 -0.52
C 0.06 1.04 0.41
C -0.79 2.17 -0.15
Cl -0.08 2.85 -1.64
N -1.13 -0.79 -0.79
O -1.26 -1.37 -1.85
O -1.98 -0.74 0.09
H 1.41 -2.29 1.73
H -0.16 -2.11 1.36
H 1.14 -2.05 -0.72
H 2.13 -0.81 0.06
H 0.55 0.16 -1.51
H -0.37 0.71 1.35
H 1.06 1.42 0.62
H -0.86 2.98 0.56
H -1.79 1.83 -0.40

18
NC[C@H](CCCl)[N+](=O)[O-] conformer 3, 4.9 kJ/mol
N 1.31 -2.15 1.08
C 1.25 -1.08 0.10
C -0.08 -0.34 -0.00
C -0.02 0.83 -0.98
C -1.34 1.56 -1.08
Cl -1.23 2.87 -2.28
N -0.43 0.18 1.37
O -1.48 -0.20 1.87
O 0.36 0.95 1.89
H 0.55 -2.81 0.96
H 1.26 -1.79 2.02
H 1.46 -1.49 -0.89
H 2.03 -0.36 0.33
H -0.89 -1.02 -0.24
H 0.25 0.43 -1.95
H 0.76 1.52 -0.67
H -1.62 2.02 -0.14
H -2.14 0.90 -1.40

18
NC[C@H](CCCl)[N+](=O)[O-] conformer 4, 5.0 kJ/mol
N 0.50 2.02 -1.18
C 0.55 0.58 -1.42
C -0.26 -0.13 -0.34
C 0.35 -0.01 1.04
C -0.46 -0.68 2.13
Cl -2.06 0.09 2.33
N -0.36 -1.57 -0.75
O -1.39 -1.92 -1.31
O 0.60 -2.29 -0.52
H -0.38 2.40 -1.49
H 1.23 2.49 -1.70
H 1.59 0.25 -1.34
H 0.17 0.28 -2.40
H -1.29 0.23 -0.35
H 0.46 1.05 1.25
H 1.34 -0.46 1.02
H 0.05 -0.60 3.09
H -0.64 -1.73 1.92

### NC[C@H](CCCl)c1ccccc1

conformer	shape	energy above the lowest (kJ/mol)
1	H13-N1-C2-C3 178°; N1-C2-C3-C4 -174°; C2-C3-C4-C5 177°; C3-C4-C5-Cl6 -178°; C2-C3-C7-C8 66°	0.0
2	H13-N1-C2-C3 73°; N1-C2-C3-C4 64°; C2-C3-C4-C5 175°; C3-C4-C5-Cl6 -179°; C2-C3-C7-C8 -94°	3.2
3	H13-N1-C2-C3 -54°; N1-C2-C3-C4 179°; C2-C3-C4-C5 59°; C3-C4-C5-Cl6 59°; C2-C3-C7-C8 -124°	3.8
4	H13-N1-C2-C3 169°; N1-C2-C3-C4 -62°; C2-C3-C4-C5 174°; C3-C4-C5-Cl6 -179°; C2-C3-C7-C8 -113°	4.1
5	H13-N1-C2-C3 163°; N1-C2-C3-C4 53°; C2-C3-C4-C5 172°; C3-C4-C5-Cl6 -65°; C2-C3-C7-C8 -121°	4.6